**Bond strengths, computed (gas phase, 298.15 K, ±0.5 kcal/mol)**

**C=CC1CCC(c2cccs2)C1**

bond: radicals formed | bond dissociation enthalpy (kcal/mol)
C-H: C=CC1CC[C](c2cccs2)C1 + [H] | 80.0
C-H: C=C[C]1CCC(c2cccs2)C1 + [H] | 81.6
C-H: C=CC1[CH]CC(c2cccs2)C1 + [H] | 96.4
C-H: C=CC1C[CH]C(c2cccs2)C1 + [H] | 96.6
C-H: C=CC1[CH]C(c2cccs2)CC1 + [H] | 97.0
C-C: [CH]=C + [CH]1CCC(c2cccs2)C1 | 97.1
C-C: C=CC1C[CH]CC1 + [c]1cccs1 | 104.5
C-H: C=[C]C1CCC(c2cccs2)C1 + [H] | 108.1
C-H: [CH]=CC1CCC(c2cccs2)C1 + [H] | 111.0
C-H: C=CC1CCC(c2c[c]cs2)C1 + [H] | 115.2
C-H: C=CC1CCC(c2[c]ccs2)C1 + [H] | 115.2
C-H: C=CC1CCC(c2cc[c]s2)C1 + [H] | 117.2

**C=CC1CCCC1**

C-H: C=C[C]1CCCC1 + [H] | 81.2
C-H: C=CC1C[CH]CC1 + [H] | 96.2
C-H: C=CC1[CH]CCC1 + [H] | 96.6
C-C: [CH]=C + [CH]1CCCC1 | 97.3
C-H: C=[C]C1CCCC1 + [H] | 108.0
C-H: [CH]=CC1CCCC1 + [H] | 111.1

**C=CCC1CCC(CF)C1**

C-C: [CH2]C=C + FCC1C[CH]CC1 | 71.8
C-H: C=C[CH]C1CCC(CF)C1 + [H] | 85.3
C-C: C=CCC1C[CH]CC1 + [CH2]F | 88.8
C-H: C=CCC1CC[C](CF)C1 + [H] | 95.3
C-H: C=CC[C]1CCC(CF)C1 + [H] | 95.4
C-H: C=CCC1C[CH]C(CF)C1 + [H] | 96.6
C-H: C=CCC1[CH]CC(CF)C1 + [H] | 96.8
C-H: C=CCC1[CH]C(CF)CC1 + [H] | 97.0
C-H: C=CCC1CCC([CH]F)C1 + [H] | 99.6
C-C: [CH]=C + [CH2]C1CCC(CF)C1 | 100.3
C-H: C=[C]CC1CCC(CF)C1 + [H] | 107.7
C-H: [CH]=CCC1CCC(CF)C1 + [H] | 111.2
C-F: [CH2]C1CCC(CC=C)C1 + [F] | 113.3

**C=CCC1CCCC1**

C-C: [CH2]C=C + [CH]1CCCC1 | 71.4
C-H: C=C[CH]C1CCCC1 + [H] | 85.2
C-H: C=CC[C]1CCCC1 + [H] | 95.0
C-H: C=CCC1C[CH]CC1 + [H] | 96.1
C-H: C=CCC1[CH]CCC1 + [H] | 96.4
C-C: [CH]=C + [CH2]C1CCCC1 | 100.3
C-H: C=[C]CC1CCCC1 + [H] | 107.7
C-H: [CH]=CCC1CCCC1 + [H] | 111.1

**CC#CC1CCC(C(=O)OC)C1**

C-H: CC#C[C]1CCC(C(=O)OC)C1 + [H] | 85.2
C-O: CC#CC1CCC(C([O])=O)C1 + [CH3] | 87.1
C-H: CC#CC1CC[C](C(=O)OC)C1 + [H] | 88.8
C-H: [CH2]C#CC1CCC(C(=O)OC)C1 + [H] | 90.7
C-C: CC#CC1C[CH]CC1 + CO[C]=O | 90.8
C-H: CC#CC1C[CH]C(C(=O)OC)C1 + [H] | 97.3
C-H: CC#CC1[CH]C(C(=O)OC)CC1 + [H] | 98.0
C-H: CC#CC1[CH]CC(C(=O)OC)C1 + [H] | 98.3
C-H: [CH2]OC(=O)C1CCC(C#CC)C1 + [H] | 99.3
C-O: CC#CC1CCC([C]=O)C1 + C[O] | 100.2
C-C: [C]#CC + COC(=O)C1C[CH]CC1 | 121.2
C-C: [CH3] + [C]#CC1CCC(C(=O)OC)C1 | 125.0

**CC#CC1CCC(c2ccc(OC)cc2)C1**

C-O: CC#CC1CCC(c2ccc([O])cc2)C1 + [CH3] | 62.8
C-H: CC#CC1CC[C](c2ccc(OC)cc2)C1 + [H] | 83.4
C-H: CC#C[C]1CCC(c2ccc(OC)cc2)C1 + [H] | 84.6
C-H: [CH2]C#CC1CCC(c2ccc(OC)cc2)C1 + [H] | 90.4
C-H: CC#CC1C[CH]C(c2ccc(OC)cc2)C1 + [H] | 96.3
C-H: CC#CC1[CH]C(c2ccc(OC)cc2)CC1 + [H] | 97.1
C-H: [CH2]Oc1ccc(C2CCC(C#CC)C2)cc1 + [H] | 97.1
C-H: CC#CC1[CH]CC(c2ccc(OC)cc2)C1 + [H] | 97.4
C-C: CC#CC1C[CH]CC1 + COc1cc[c]cc1 | 100.4
C-O: CC#CC1CCC(c2cc[c]cc2)C1 + C[O] | 101.4
C-H: CC#CC1CCC(c2c[c]c(OC)cc2)C1 + [H] | 112.1
C-H: CC#CC1CCC(c2[c]cc(OC)cc2)C1 + [H] | 112.1
C-C: [C]#CC + COc1ccc(C2C[CH]CC2)cc1 | 120.9
C-C: [CH3] + [C]#CC1CCC(c2ccc(OC)cc2)C1 | 124.8

**CC#CC1CCCC1**

C-H: CC#C[C]1CCCC1 + [H] | 84.5
C-H: [CH2]C#CC1CCCC1 + [H] | 90.7
C-H: CC#CC1C[CH]CC1 + [H] | 96.7
C-H: CC#CC1[CH]CCC1 + [H] | 97.4
C-C: [C]#CC + [CH]1CCCC1 | 120.8
C-C: [CH3] + [C]#CC1CCCC1 | 125.0

**CC(=O)C1CCC(C(C)(C)C)C1**

C-C: C[C]=O + CC(C)(C)C1C[CH]CC1 | 80.7
C-C: CC(=O)C1C[CH]CC1 + C[C](C)C | 82.8
C-C: [CH3] + CC(C)(C)C1CCC([C]=O)C1 | 84.2
C-H: CC(=O)[C]1CCC(C(C)(C)C)C1 + [H] | 86.6
C-C: C[C](C)C1CCC(C(C)=O)C1 + [CH3] | 86.9
C-H: CC(=O)C1CC[C](C(C)(C)C)C1 + [H] | 94.7
C-H: CC(=O)C1[CH]C(C(C)(C)C)CC1 + [H] | 95.5
C-H: CC(=O)C1[CH]CC(C(C)(C)C)C1 + [H] | 96.3
C-H: [CH2]C(=O)C1CCC(C(C)(C)C)C1 + [H] | 96.7
C-H: CC(=O)C1C[CH]C(C(C)(C)C)C1 + [H] | 96.7
C-H: [CH2]C(C)(C)C1CCC(C(C)=O)C1 + [H] | 101.9